Bonds broken and formed, computed (gas phase, 298.15 K, bond dissociation enthalpies in kcal/mol, ±0.6 kcal/mol)

N#CC1CN(c2ccccc2)CCO1 + N (ammonia) → N#CC1CN(N)CCO1 + c1ccccc1 (benzene)
Broken: N-C in N#CC1CN(c2ccccc2)CCO1 95.9, N-H in N (ammonia) 107.2
Formed: N-N in N#CC1CN(N)CCO1 64.8, C-H in c1ccccc1 (benzene) 112.6
ΔH = 203.1 - 177.4 = 25.7 kcal/mol

N#CN1CCOC(C(N)=O)C1 + Cl (hydrogen chloride) → NCl + N#CN1CCOC(C=O)C1
Broken: N-C in N#CN1CCOC(C(N)=O)C1 103.0, Cl-H in Cl (hydrogen chloride) 103.0
Formed: N-Cl in NCl 61.3, C-H in N#CN1CCOC(C=O)C1 90.5
ΔH = 206.0 - 151.8 = 54.2 kcal/mol

NC(=O)C1CN(C2CC2)CCO1 + [H][H] (hydrogen) → NC=O (formamide) + C1CN(C2CC2)CCO1
Broken: C-C in NC(=O)C1CN(C2CC2)CCO1 87.3, H-H in [H][H] (hydrogen) 104.1
Formed: C-H in NC=O (formamide) 93.8, C-H in C1CN(C2CC2)CCO1 97.1
ΔH = 191.4 - 190.9 = 0.5 kcal/mol

NC(=O)C1CN(CO)CCO1 + CCl (chloromethane) → CN1CCOC(C(N)=O)C1 + OCCl
Broken: N-C in NC(=O)C1CN(CO)CCO1 83.0, C-Cl in CCl (chloromethane) 83.6
Formed: N-C in CN1CCOC(C(N)=O)C1 81.2, C-Cl in OCCl 83.2
ΔH = 166.6 - 164.4 = 2.2 kcal/mol